Computed deprotonation enthalpies (isolated molecules, 298.15 K, machine-learned potential, ±2 kJ/mol)

**CC(=O)OCNCCN**

ion formed         atom  deprotonation enthalpy (kJ/mol)
[CH2-]C(=O)OCNCCN  C     1538.1
CC(=O)OCNCC[NH-]   N     1622.6

**CC(=O)CC(C)(C)C(C)C**

ion formed                atom  deprotonation enthalpy (kJ/mol)
CC(=O)[CH-]C(C)(C)C(C)C   C     1516.7
[CH2-]C(=O)CC(C)(C)C(C)C  C     1526.3

**CC(=O)Oc1cnc(OC(C)=O)cn1**

ion formed                     atom  deprotonation enthalpy (kJ/mol)
[CH2-]C(=O)Oc1cnc(OC(C)=O)cn1  C     1479.4